# Vibrations, computed (isolated molecules, harmonic)

## CS(=O)(=O)c1nc(F)no1, C3H3FN2O3S

Harmonic vibrations (cm^-1): 19, 109, 143, 195, 276, 289, 296, 337, 415, 486, 532, 555, 696, 730, 757, 785, 939, 972, 982, 1020, 1059, 1201, 1269, 1362, 1412, 1413, 1453, 1456, 1573, 1628, 3068, 3173, 3194
Zero-point energy: 202.1 kJ/mol
Entropy at 298.15 K (vibrations below 60 cm^-1 counted as 60): 392.8 J/(mol K)
Rotational constants (GHz): 2.836, 0.748, 0.672

## CS(=O)(=O)c1nc(N)c2c(n1)C[C@@H](C#N)[C@@H]2NN, C9H12N6O2S

Harmonic vibrations (cm^-1): 19, 47, 49, 94, 121, 128, 162, 194, 198, 213, 223, 246, 260, 276, 289, 302, 303, 355, 401, 435, 452, 473, 492, 530, 550, 559, 579, 596, 624, 649, 699, 754, 768, 782, 808, 878, 895, 931, 976, 985, 1006, 1028, 1036, 1067, 1086, 1105, 1132, 1171, 1179, 1184, 1229, 1257, 1266, 1300, 1326, 1336, 1352, 1372, 1377, 1381, 1392, 1450, 1453, 1459, 1490, 1510, 1522, 1602, 1622, 1666, 1675, 2291, 2962, 3055, 3064, 3070, 3130, 3175, 3197, 3440, 3456, 3461, 3569, 3695
Zero-point energy: 603.5 kJ/mol
Entropy at 298.15 K (vibrations below 60 cm^-1 counted as 60): 547.1 J/(mol K)
Rotational constants (GHz): 0.789, 0.218, 0.180

## CS(=O)(=O)c1nc(OC#N)c[nH]1, C5H5N3O3S

Harmonic vibrations (cm^-1): 42, 51, 98, 113, 154, 208, 261, 292, 308, 344, 389, 453, 486, 508, 543, 598, 632, 665, 713, 731, 762, 789, 968, 982, 995, 1008, 1103, 1137, 1174, 1234, 1328, 1356, 1387, 1395, 1456, 1461, 1487, 1505, 1586, 2317, 3062, 3169, 3182, 3294, 3635
Zero-point energy: 295.2 kJ/mol
Entropy at 298.15 K (vibrations below 60 cm^-1 counted as 60): 440.3 J/(mol K)
Rotational constants (GHz): 2.688, 0.411, 0.387

## CS(=O)(=O)c1nc(OCc2ccc(NN)nc2)cnc1CCl, C12H14ClN5O3S

Harmonic vibrations (cm^-1): 19, 30, 47, 48, 63, 74, 92, 113, 120, 142, 166, 195, 216, 240, 252, 272, 282, 290, 304, 345, 352, 363, 392, 422, 435, 463, 472, 500, 523, 551, 554, 569, 615, 644, 655, 675, 677, 722, 767, 776, 797, 804, 825, 855, 868, 920, 936, 938, 945, 971, 982, 986, 994, 999, 1024, 1043, 1094, 1137, 1165, 1169, 1192, 1235, 1254, 1268, 1279, 1302, 1317, 1318, 1327, 1345, 1356, 1357, 1379, 1384, 1409, 1443, 1456, 1468, 1475, 1482, 1486, 1506, 1551, 1582, 1615, 1626, 1657, 1698, 3051, 3081, 3130, 3142, 3157, 3168, 3172, 3176, 3193, 3213, 3236, 3484, 3560, 3593
Zero-point energy: 711.9 kJ/mol
Entropy at 298.15 K (vibrations below 60 cm^-1 counted as 60): 625.1 J/(mol K)
Rotational constants (GHz): 0.341, 0.160, 0.144

## CS(=O)(=O)c1nc(S(N)(=O)=O)oc1O, C4H6N2O6S2

Harmonic vibrations (cm^-1): 27, 53, 79, 102, 126, 184, 215, 252, 257, 270, 282, 314, 336, 372, 430, 435, 466, 500, 518, 557, 568, 598, 650, 686, 707, 733, 759, 795, 913, 960, 977, 984, 1090, 1105, 1162, 1200, 1230, 1268, 1302, 1356, 1378, 1450, 1458, 1462, 1508, 1571, 1598, 1666, 3062, 3168, 3180, 3544, 3546, 3663
Zero-point energy: 341.4 kJ/mol
Entropy at 298.15 K (vibrations below 60 cm^-1 counted as 60): 486.4 J/(mol K)
Rotational constants (GHz): 1.229, 0.318, 0.282